Acidities, computed (isolated molecules, 298.15 K, ±0.5 kcal/mol):

COCCC(OC(C)=O)c1cccs1

| ion formed | atom | deprotonation enthalpy (kcal/mol) |
| --- | --- | --- |
| [CH2-]C(=O)OC(CCOC)c1cccs1 | C | 366.1 |

COCCC(S)OC(C)=O

| ion formed | atom | deprotonation enthalpy (kcal/mol) |
| --- | --- | --- |
| COCCC([S-])OC(C)=O | S | 342.7 |
| [CH2-]C(=O)OC(S)CCOC | C | 364.0 |